Computed bond lengths and angles (gas phase, atoms numbered as in the SMILES, hydrogens last)

**C=C(C)C(=O)Cc1ccccc1**

bond: length (Å)
- C1=C2: 1.338
- C2-C3: 1.497
- C2-C4: 1.491
- C4=O5: 1.217
- C4-C6: 1.519
- C6-C7: 1.512
- C7:C8: 1.393
- C8:C9: 1.391
- C9:C10: 1.389
- C10:C11: 1.392
- C11:C12: 1.389
- C12:C7: 1.396
- C1-H13: 1.079
- C1-H14: 1.081
- C3-H15: 1.089
- C3-H16: 1.089
- C3-H17: 1.088
- C6-H18: 1.089
- C6-H19: 1.089
- C8-H20: 1.083
- C9-H21: 1.081
- C10-H22: 1.081
- C11-H23: 1.081
- C12-H24: 1.082

angle: value (degrees)
- C1-C2-C3: 123.0
- C1-C2-C4: 121.4
- C3-C2-C4: 115.6
- C2-C4-O5: 119.6
- C2-C4-C6: 120.4
- O5-C4-C6: 120.0
- C4-C6-C7: 111.1
- C6-C7-C8: 121.1
- C6-C7-C12: 120.0
- C8-C7-C12: 118.9
- C7-C8-C9: 120.7
- C8-C9-C10: 120.0
- C9-C10-C11: 119.6
- C10-C11-C12: 120.2

**CCO[C@@H]1CCCC[C@@H](CCO)C1**

bond: length (Å)
- C1-C2: 1.509
- C2-O3: 1.417
- O3-C4: 1.429
- C4-C5: 1.534
- C5-C6: 1.533
- C6-C7: 1.532
- C7-C8: 1.528
- C8-C9: 1.527
- C9-C10: 1.527
- C10-C11: 1.527
- C11-O12: 1.416
- C9-C13: 1.535
- C13-C4: 1.515
- C1-H14: 1.089
- C1-H15: 1.089
- C1-H16: 1.088
- C2-H17: 1.094
- C2-H18: 1.096
- C4-H19: 1.098
- C5-H20: 1.091
- C5-H21: 1.093
- C6-H22: 1.091
- C6-H23: 1.093
- C7-H24: 1.094
- C7-H25: 1.092
- C8-H26: 1.095
- C8-H27: 1.093
- C9-H28: 1.094
- C10-H29: 1.092
- C10-H30: 1.095
- C11-H31: 1.094
- C11-H32: 1.089
- O12-H33: 0.966
- C13-H34: 1.090
- C13-H35: 1.092

angle: value (degrees)
- C1-C2-O3: 107.9
- C2-O3-C4: 114.4
- O3-C4-C5: 111.3
- O3-C4-C13: 105.2
- C5-C4-C13: 114.0
- C4-C5-C6: 115.3
- C5-C6-C7: 113.9
- C6-C7-C8: 117.1
- C7-C8-C9: 114.2
- C8-C9-C10: 111.8
- C8-C9-C13: 110.2
- C10-C9-C13: 112.4
- C9-C10-C11: 113.2
- C10-C11-O12: 113.0